Reaction enthalpies from bond strengths (calculated, isolated molecules, 298.15 K, bond dissociation enthalpies in kJ/mol, machine-learned potential, ±2 kJ/mol)

CC(=O)c1cc(O)oc1S + chloromethane, CCl → acetone, CC(C)=O + Oc1cc(Cl)c(S)o1
Broken: C-C in CC(=O)c1cc(O)oc1S 452.8, C-Cl in chloromethane, CCl 349.7
Formed: C-C in acetone, CC(C)=O 352.2, C-Cl in Oc1cc(Cl)c(S)o1 427.8
ΔH = 802.5 - 780.0 = 22.5 kJ/mol